## Electron affinities of radicals (calculated, gas phase, 298.15 K, ±3 kJ/mol)

{"radical": "[CH2]S(=O)(=O)COC(=O)c1cccc(C2CC2)c1", "anion": "[CH2-]S(=O)(=O)COC(=O)c1cccc(C2CC2)c1", "electron_affinity_kj_per_mol": 239.3}
{"radical": "CS(=O)(=O)[CH]OC(=O)c1cccc(C2CC2)c1", "anion": "CS(=O)(=O)[CH-]OC(=O)c1cccc(C2CC2)c1", "electron_affinity_kj_per_mol": 217.2}